Reaction thermochemistry, calculated (isolated molecules, 298.15 K, ±3 kJ/mol):

reaction: heat of reaction (kJ/mol) | Gibbs energy of reaction (kJ/mol) | log10 K
CCCCN + chlorine (ClCl) = CCC(Cl)CN + hydrogen chloride (Cl): -138.4 | -134.5 | 23.6
CCCCN + chlorine (ClCl) = CCCC(N)Cl + hydrogen chloride (Cl): -154.0 | -150.9 | 26.4
CC(C)CNc1cccc(S(C)(=O)=O)c1 + nitric acid (O[N+](=O)[O-]) = CC(C)CNc1cc(S(C)(=O)=O)ccc1[N+](=O)[O-] + water (O): -128.6 | -122.9 | 21.5
CC(C)CNc1cccc(S(C)(=O)=O)c1 + methane (C) = isobutane (CC(C)C) + CNc1cccc(S(C)(=O)=O)c1: 19.9 | 12.0 | -2.1
CC(=O)OCC(CC=O)C(C)=O + water (O) = CC(=O)C(CO)CC=O + acetic acid (CC(=O)O): 11.1 | 6.8 | -1.2
CC(=O)OCC(CC=O)C(C)=O + methylamine (CN) = CN=CCC(COC(C)=O)C(C)=O + water (O): -12.6 | -5.8 | 1.0